# Proton affinities (calculated, gas phase, 298.15 K, machine-learned potential, ±2 kJ/mol)

## CC1CC(N)CCC1N

ion formed	atom	proton affinity (kJ/mol)
CC1CC(N)CCC1[NH3+]	N	977.8
CC1CC([NH3+])CCC1N	N	977.0

## COc1ccc(COC(=S)C[Si](C)(C)C)cc1

ion formed	atom	proton affinity (kJ/mol)
COc1ccc(COC(=[SH+])C[Si](C)(C)C)cc1	S	911.9
COc1ccc(C[OH+]C(=S)C[Si](C)(C)C)cc1	O	805.0
C[OH+]c1ccc(COC(=S)C[Si](C)(C)C)cc1	O	788.2

## N#Cc1nc(N)cc(O)n1

ion formed	atom	proton affinity (kJ/mol)
N#Cc1nc(N)cc(O)[nH+]1	N	875.2
N#Cc1nc(O)cc(N)[nH+]1	N	868.9
[NH+]#Cc1nc(N)cc(O)n1	N	804.0
N#Cc1nc([NH3+])cc(O)n1	N	792.5
N#Cc1nc(N)cc([OH2+])n1	O	687.3

## N#CCC(=O)C=CCc1ccccc1

ion formed	atom	proton affinity (kJ/mol)
N#CCC(=[OH+])C=CCc1ccccc1	O	821.6
[NH+]#CCC(=O)C=CCc1ccccc1	N	809.9

## CC(C)c1nc(Cl)co1

ion formed	atom	proton affinity (kJ/mol)
CC(C)c1[nH+]c(Cl)co1	N	892.9

## CC(=O)Nc1cscc1C1CC1

ion formed	atom	proton affinity (kJ/mol)
CC(=[OH+])Nc1cscc1C1CC1	O	898.2